One bond to hydrogen stretched or pressed, calculated positions (Å) and forces (eV/Å, ±0.009). Atoms in the order of the SMILES, hydrogens last

molecule              bond    relaxed length (Å)  length (Å)  force on H, away from its neighbour (eV/Å)  energy above the relaxed shape (eV)
CC(=O)OCOC(=O)OCCC#N  C1–H16  1.08                1.41        -4.74                                       1.04
C/[N+]([O-])=C\CCO    C1–H9   1.09                1.00        3.85                                        0.15

**CC(=O)OCOC(=O)OCCC#N**

C1: at (2.61, -1.59, -3.02); force (0.13, -3.05, -2.46)
C2: at (1.23, -1.02, -2.97); force (-0.11, -0.25, -0.21)
O3: at (0.27, -1.43, -3.56); force (-0.07, 0.04, 0.01)
O4: at (1.20, 0.06, -2.14); force (0.13, -0.05, -0.01)
C5: at (-0.07, 0.65, -1.96); force (-0.05, 0.01, -0.02)
O6: at (-0.79, -0.03, -0.96); force (0.00, 0.00, 0.01)
C7: at (-0.48, 0.33, 0.30); force (-0.01, -0.02, 0.02)
O8: at (0.27, 1.21, 0.62); force (0.01, 0.00, -0.01)
O9: at (-1.18, -0.45, 1.12); force (0.01, 0.01, -0.02)
C10: at (-0.97, -0.18, 2.51); force (0.01, 0.02, -0.01)
C11: at (-1.78, 1.04, 2.94); force (0.01, 0.00, 0.00)
C12: at (-1.65, 1.25, 4.38); force (0.00, -0.01, -0.01)
N13: at (-1.53, 1.39, 5.52); force (0.00, 0.00, 0.00)
H14: at (3.31, -0.82, -3.35); force (0.03, -0.17, -0.18)
H15: at (2.91, -1.90, -2.03); force (0.01, -0.22, -0.12)
H16: at (2.64, -2.68, -3.91); force (-0.10, 3.69, 2.97)
H17: at (0.11, 1.68, -1.67); force (0.01, -0.01, 0.00)
H18: at (-0.67, 0.55, -2.86); force (0.01, 0.00, 0.01)
H19: at (-1.31, -1.08, 3.02); force (-0.01, 0.00, 0.01)
H20: at (0.09, -0.03, 2.70); force (-0.01, 0.00, 0.00)
H21: at (-1.42, 1.92, 2.42); force (0.00, -0.01, 0.01)
H22: at (-2.83, 0.89, 2.69); force (0.00, 0.00, 0.00)

**C/[N+]([O-])=C\CCO**

C1: at (-0.82, -0.90, -1.54); force (0.26, -1.39, 3.36)
N2: at (-1.40, 0.11, -0.65); force (0.02, -0.01, 0.13)
O3: at (-2.43, 0.70, -1.14); force (0.00, -0.01, -0.04)
C4: at (-0.93, 0.36, 0.54); force (0.00, -0.01, 0.02)
C5: at (0.25, -0.30, 1.16); force (0.00, 0.01, -0.03)
C6: at (1.52, 0.52, 1.01); force (0.00, 0.01, -0.02)
O7: at (1.89, 0.68, -0.35); force (0.02, -0.02, 0.01)
H8: at (-1.42, -1.80, -1.47); force (0.02, -0.02, 0.06)
H9: at (-0.89, -0.53, -2.47); force (-0.28, 1.44, -3.56)
H10: at (0.22, -1.10, -1.29); force (-0.01, -0.02, 0.05)
H11: at (-1.48, 1.13, 1.07); force (0.00, 0.01, -0.01)
H12: at (0.05, -0.43, 2.23); force (0.00, 0.00, 0.01)
H13: at (0.42, -1.30, 0.76); force (0.00, -0.01, 0.00)
H14: at (2.35, 0.01, 1.49); force (0.01, -0.01, 0.01)
H15: at (1.40, 1.50, 1.49); force (0.00, 0.01, 0.01)
H16: at (1.29, 1.31, -0.75); force (-0.02, 0.02, -0.01)